# Geometry, calculated (gas phase, Å, at the energy minimum)

28
C9H12N2O4S
H -0.08 2.67 -1.63
C 0.52 -0.80 -0.88
C 0.36 1.75 -1.30
O 1.59 4.12 -0.11
C -1.61 -1.01 1.74
H 0.45 -4.98 -1.48
H 2.46 1.05 -0.92
N -1.18 -0.12 0.81
H 0.19 2.15 0.88
C 2.26 3.16 -0.41
H -1.86 0.40 0.27
H 3.85 4.14 -0.40
O -0.20 -4.30 -1.31
O 3.60 3.22 -0.57
H -3.61 -0.18 1.56
N 0.58 -3.15 -1.23
H -3.50 -1.94 1.50
O -0.85 -1.74 2.35
H 0.79 -0.45 1.24
S -0.03 0.28 -2.24
C -0.15 -2.13 -0.97
C 1.73 1.80 -0.66
C 0.51 1.43 0.15
C 0.21 -0.02 0.42
C -3.10 -1.05 1.97
H -3.29 -1.12 3.03
H -1.22 -2.22 -0.85
H 1.59 -0.96 -0.96

Structure: CC(=O)N[C@@H]1[C@@H]2[C@H](S[C@@H]1/C=N/O)[C@H]2C(=O)O